**Calculated effects of one substituent (isolated molecules, 298.15 K, ±0.5 kcal/mol)**

Bond dissociation enthalpy

substituent: molecule, product, bond dissociation enthalpy (kcal/mol)
dimethylamino: CN(C)c1cccnc1CN, CN(C)c1c[c]cnc1CN + [H], 112.5
phenyl: NCc1ncccc1-c1ccccc1, NCc1nc[c]cc1-c1ccccc1 + [H], 112.8
aminomethyl: NCc1cccnc1CN, NCc1c[c]cnc1CN + [H], 113.1
mercapto: NCc1ncccc1S, NCc1nc[c]cc1S + [H], 113.2
methoxycarbonyl: COC(=O)c1cccnc1CN, COC(=O)c1c[c]cnc1CN + [H], 113.7

Deprotonation enthalpy

substituent: molecule, product, deprotonation enthalpy (kcal/mol)
peroxycarboxy: O=C(CCc1ccccc1)OO, O=C([CH-]Cc1ccccc1)OO, 355.2
formyl: O=CCCc1ccccc1, O=C[CH-]Cc1ccccc1, 358.5
acetyl: CC(=O)CCc1ccccc1, CC(=O)[CH-]Cc1ccccc1, 361.1
methoxycarbonyl: COC(=O)CCc1ccccc1, COC(=O)[CH-]Cc1ccccc1, 366.9
methylsulfinyl: CS(=O)CCc1ccccc1, CS(=O)[CH-]Cc1ccccc1, 371.9

Proton affinity

substituent: molecule, product, proton affinity (kcal/mol)
acetyl: CCc1cc(C(C)=O)[nH]n1, CCc1cc(C(C)=O)[nH][nH+]1, 215.9
mercapto: CCc1cc(S)[nH]n1, CCc1cc(S)[nH][nH+]1, 218.4
H: CCc1cc[nH]n1, CCc1cc[nH][nH+]1, 219.3
propynyl: CC#Cc1cc(CC)n[nH]1, CC#Cc1cc(CC)[nH+][nH]1, 222.4
benzyl: CCc1cc(Cc2ccccc2)[nH]n1, CCc1cc(Cc2ccccc2)[nH][nH+]1, 228.0